## Bonds broken and formed, computed (isolated molecules, 298.15 K, bond dissociation enthalpies in kcal/mol, from a machine-learned potential, ±0.5 kcal/mol)

COC(CO)CC(C)=O + Cl → CC(=O)CCl + COCCO: ΔH 11.9 kcal/mol
  broken: C-C in COC(CO)CC(C)=O 81.0, Cl-H in Cl 103.0
  formed: C-Cl in CC(=O)CCl 76.2, C-H in COCCO 95.9